Conformers of C=C[C@@H]1C[C@@](C#N)([C@@H](Nc2nnn[nH]2)C(N)=O)S[C@H]1O, computed (isolated molecules, atoms numbered as in the SMILES, hydrogens last, machine-learned potential, ±0.4 kJ/mol)

conformer,shape,ΔE (kJ/mol)
1,C1-C2-C3-C4 115°; C4-C5-C8-N9 -177°; C5-C8-N9-C10 -155°; C8-N9-C10-N11 3°; C5-C8-C15-N16 158°; hydrogen bond N16-H···N11 2.12 Å,0.0
2,C1-C2-C3-C4 116°; C4-C5-C8-N9 -82°; C5-C8-N9-C10 55°; C8-N9-C10-N11 65°; C5-C8-C15-N16 -165°; hydrogen bond O20-H···O17 1.86 Å,5.6
3,C1-C2-C3-C4 -127°; C4-C5-C8-N9 67°; C5-C8-N9-C10 -151°; C8-N9-C10-N11 155°; C5-C8-C15-N16 -49°; hydrogen bond N9-H···O20 2.10 Å; hydrogen bond N14-H···O17 2.09 Å,8.4
4,C1-C2-C3-C4 -127°; C4-C5-C8-N9 -65°; C5-C8-N9-C10 -118°; C8-N9-C10-N11 -118°; C5-C8-C15-N16 79°; hydrogen bond N9-H···O17 2.04 Å; hydrogen bond N14-H···N7 2.18 Å,9.2
5,C1-C2-C3-C4 -124°; C4-C5-C8-N9 177°; C5-C8-N9-C10 -166°; C8-N9-C10-N11 129°; C5-C8-C15-N16 -95°,9.7